Proton affinities of COCN1CCCC2CC(CCO)CC21, calculated (isolated molecules, 298.15 K, ±0.6 kcal/mol)

| ion formed | atom | proton affinity (kcal/mol) |
| --- | --- | --- |
| COC[NH+]1CCCC2CC(CCO)CC21 | N | 238.6 |
| COCN1CCCC2CC(CC[OH2+])CC21 | O | 196.7 |